Bond lengths and angles (calculated, isolated molecules, atoms numbered as in the SMILES, hydrogens last)

CC(=O)/C=C/c1ccc([N+](=O)[O-])cc1:

{"bond": "C1-C2", "length_angstrom": 1.508}
{"bond": "C2=O3", "length_angstrom": 1.216}
{"bond": "C2-C4", "length_angstrom": 1.479}
{"bond": "C4=C5", "length_angstrom": 1.342}
{"bond": "C5-C6", "length_angstrom": 1.465}
{"bond": "C6:C7", "length_angstrom": 1.401}
{"bond": "C7:C8", "length_angstrom": 1.384}
{"bond": "C8:C9", "length_angstrom": 1.388}
{"bond": "C9-N10", "length_angstrom": 1.468}
{"bond": "N10=O11", "length_angstrom": 1.222}
{"bond": "N10-O12", "length_angstrom": 1.222}
{"bond": "C9:C13", "length_angstrom": 1.384}
{"bond": "C13:C14", "length_angstrom": 1.388}
{"bond": "C14:C6", "length_angstrom": 1.398}

{"angle": "C1-C2-O3", "value_degrees": 121.3}
{"angle": "C1-C2-C4", "value_degrees": 119.5}
{"angle": "O3-C2-C4", "value_degrees": 119.2}
{"angle": "C2-C4-C5", "value_degrees": 124.1}
{"angle": "C4-C5-C6", "value_degrees": 126.2}
{"angle": "C5-C6-C7", "value_degrees": 122.7}
{"angle": "C5-C6-C14", "value_degrees": 118.6}
{"angle": "C7-C6-C14", "value_degrees": 118.7}
{"angle": "C6-C7-C8", "value_degrees": 120.8}
{"angle": "C7-C8-C9", "value_degrees": 118.7}
{"angle": "C8-C9-N10", "value_degrees": 118.9}
{"angle": "C8-C9-C13", "value_degrees": 122.2}
{"angle": "N10-C9-C13", "value_degrees": 118.9}
{"angle": "C9-N10-O11", "value_degrees": 117.5}

N#C[C@](O)(CO)C(F)F:

{"bond": "N1#C2", "length_angstrom": 1.156}
{"bond": "C2-C3", "length_angstrom": 1.477}
{"bond": "C3-O4", "length_angstrom": 1.408}
{"bond": "C3-C5", "length_angstrom": 1.530}
{"bond": "C5-O6", "length_angstrom": 1.405}
{"bond": "C3-C7", "length_angstrom": 1.528}
{"bond": "C7-F8", "length_angstrom": 1.358}
{"bond": "C7-F9", "length_angstrom": 1.347}

{"angle": "N1-C2-C3", "value_degrees": 178.4}
{"angle": "C2-C3-O4", "value_degrees": 111.5}
{"angle": "C2-C3-C5", "value_degrees": 109.4}
{"angle": "C2-C3-C7", "value_degrees": 109.9}
{"angle": "O4-C3-C5", "value_degrees": 106.3}
{"angle": "O4-C3-C7", "value_degrees": 109.2}
{"angle": "C5-C3-C7", "value_degrees": 110.6}
{"angle": "C3-C5-O6", "value_degrees": 110.6}
{"angle": "C3-C7-F8", "value_degrees": 108.7}
{"angle": "C3-C7-F9", "value_degrees": 110.1}
{"angle": "F8-C7-F9", "value_degrees": 108.0}

C1C[C@H]2Cc3[nH]nnc3CC[C@H]2CS1:

{"bond": "C1-C2", "length_angstrom": 1.523}
{"bond": "C2-C3", "length_angstrom": 1.534}
{"bond": "C3-C4", "length_angstrom": 1.535}
{"bond": "C4-C5", "length_angstrom": 1.488}
{"bond": "C5:N6", "length_angstrom": 1.353}
{"bond": "N6:N7", "length_angstrom": 1.341}
{"bond": "N7:N8", "length_angstrom": 1.302}
{"bond": "N8:C9", "length_angstrom": 1.364}
{"bond": "C9-C10", "length_angstrom": 1.489}
{"bond": "C10-C11", "length_angstrom": 1.528}
{"bond": "C11-C12", "length_angstrom": 1.536}
{"bond": "C12-C13", "length_angstrom": 1.526}
{"bond": "C13-S14", "length_angstrom": 1.810}
{"bond": "S14-C1", "length_angstrom": 1.808}
{"bond": "C12-C3", "length_angstrom": 1.541}
{"bond": "C9:C5", "length_angstrom": 1.373}

{"angle": "C2-C1-S14", "value_degrees": 112.8}
{"angle": "C1-C2-C3", "value_degrees": 113.6}
{"angle": "C2-C3-C4", "value_degrees": 109.5}
{"angle": "C2-C3-C12", "value_degrees": 109.8}
{"angle": "C4-C3-C12", "value_degrees": 115.6}
{"angle": "C3-C4-C5", "value_degrees": 114.0}
{"angle": "C4-C5-N6", "value_degrees": 124.5}
{"angle": "C4-C5-C9", "value_degrees": 132.1}
{"angle": "N6-C5-C9", "value_degrees": 103.4}
{"angle": "C5-N6-N7", "value_degrees": 112.0}
{"angle": "N6-N7-N8", "value_degrees": 106.7}
{"angle": "N7-N8-C9", "value_degrees": 109.3}
{"angle": "N8-C9-C10", "value_degrees": 122.8}
{"angle": "N8-C9-C5", "value_degrees": 108.6}